Vibrations, computed (isolated molecules, harmonic)

CS[C@H]1CCC[C@H]1C, C7H14S

Harmonic vibrations (cm^-1): 65, 94, 150, 174, 184, 217, 250, 326, 353, 419, 586, 648, 741, 774, 792, 851, 903, 908, 940, 973, 974, 1005, 1017, 1044, 1049, 1097, 1151, 1195, 1222, 1252, 1272, 1300, 1311, 1321, 1340, 1357, 1358, 1386, 1419, 1476, 1491, 1491, 1494, 1505, 1508, 1522, 3021, 3037, 3038, 3042, 3054, 3057, 3068, 3092, 3104, 3109, 3120, 3122, 3122, 3143
Zero-point energy: 521 kJ/mol
Entropy at 298.15 K (vibrations below 60 cm^-1 counted as 60): 396.8 J/(mol K)
Rotational constants (GHz): 2.916, 1.204, 1.039

CS[C@H]1CCC[C@@H]1C(C)(C)C, C10H20S

Harmonic vibrations (cm^-1): 48, 75, 78, 155, 172, 186, 205, 218, 247, 270, 275, 301, 321, 355, 381, 398, 462, 510, 546, 632, 719, 750, 786, 872, 882, 909, 937, 947, 948, 959, 960, 973, 987, 996, 1030, 1036, 1049, 1094, 1109, 1152, 1193, 1220, 1252, 1263, 1267, 1285, 1294, 1322, 1337, 1351, 1354, 1362, 1378, 1402, 1405, 1431, 1474, 1484, 1486, 1488, 1490, 1491, 1496, 1509, 1513, 1516, 1522, 3003, 3024, 3024, 3026, 3032, 3038, 3046, 3050, 3068, 3098, 3099, 3100, 3102, 3104, 3106, 3109, 3110, 3113, 3123, 3141
Zero-point energy: 742 kJ/mol
Entropy at 298.15 K (vibrations below 60 cm^-1 counted as 60): 468.9 J/(mol K)
Rotational constants (GHz): 1.333, 0.702, 0.563